Proton affinities of CC(=O)Nc1cccnc1O (computed, isolated molecules, 298.15 K, ±2 kJ/mol)

ion formed: atom; proton affinity (kJ/mol)
- CC(=O)Nc1ccc[nH+]c1O: N; 951
- CC(=[OH+])Nc1cccnc1O: O; 888